Distorted molecules: calculated positions (Å), relaxed positions (Å), forces (eV/Å, ±0.009) and work on the way back, half of force times distance (eV); atoms in the order of the SMILES, hydrogens last

**OCC[C@H]1CCC=C1Oc1ccccc1**

31
positions, relaxed positions, forces, work
O -0.280 1.652 2.363 -0.104 1.504 2.456 13.518 -13.234 3.991 2.354
C -1.181 2.275 1.975 -1.234 2.233 2.015 -13.577 6.707 -4.559 0.128
C -1.327 2.410 0.409 -1.294 2.441 0.510 1.563 5.341 2.580 0.239
C -1.663 1.154 -0.217 -1.673 1.216 -0.334 -2.338 3.954 -3.946 0.365
C -1.817 1.548 -1.763 -1.829 1.580 -1.824 -0.947 -0.541 -0.051 -0.001
C -0.614 1.172 -2.500 -0.475 1.248 -2.481 5.692 5.521 13.871 0.737
C 0.074 0.188 -1.631 0.082 0.183 -1.575 -2.043 -1.003 4.140 0.110
C -0.602 0.315 -0.318 -0.595 0.169 -0.425 6.318 -6.702 -4.484 0.751
O -0.362 -0.633 0.683 -0.415 -0.644 0.666 0.329 0.587 -1.123 -0.002
C 0.753 -1.513 0.347 0.641 -1.543 0.571 -2.204 4.959 4.343 0.535
C 0.454 -2.722 0.041 0.414 -2.796 0.022 0.147 -6.997 -2.895 0.283
C 1.574 -3.752 0.031 1.465 -3.705 -0.034 -5.746 2.560 -1.287 0.415
C 2.751 -3.358 0.473 2.720 -3.357 0.455 1.428 -1.153 0.694 -0.029
C 2.913 -2.154 1.087 2.927 -2.096 1.004 0.686 3.187 -0.152 0.104
C 1.834 -1.160 1.078 1.885 -1.176 1.061 5.716 -1.823 0.236 0.158
H -0.267 0.579 2.006 -0.178 0.619 2.087 0.014 4.071 1.177 0.130
H -2.229 1.657 2.249 -2.159 1.755 2.357 1.099 2.007 -0.232 0.124
H -1.085 3.259 2.509 -1.168 3.203 2.504 -1.143 -0.127 -0.819 0.053
H -0.295 2.878 0.064 -0.337 2.842 0.166 -1.801 -1.228 0.258 0.073
H -2.057 3.279 0.231 -2.052 3.207 0.320 0.621 -1.497 0.082 0.059
H -2.599 0.796 0.070 -2.592 0.785 0.071 -1.308 -0.983 1.012 0.001
H -2.501 0.911 -2.268 -2.598 0.947 -2.268 -1.529 -0.732 0.154 0.061
H -2.152 2.542 -1.928 -2.127 2.618 -1.962 -0.186 0.891 0.147 0.029
H -0.532 0.993 -3.340 -0.597 0.903 -3.508 -0.288 -3.534 -14.732 1.406
H 0.337 2.049 -2.541 0.185 2.120 -2.514 -2.530 -1.196 0.327 0.154
H 0.863 -0.589 -1.919 0.927 -0.444 -1.815 -1.203 1.565 0.602 0.106
H -0.589 -2.921 -0.313 -0.570 -3.042 -0.349 1.224 -0.189 0.364 0.017
H 1.327 -4.658 -0.440 1.300 -4.686 -0.457 0.056 -1.158 -0.189 0.017
H 3.549 -4.069 0.472 3.532 -4.067 0.411 0.568 -0.151 -0.093 -0.002
H 4.018 -1.996 1.277 3.899 -1.825 1.389 -1.704 0.682 0.712 0.200
H 2.039 -0.212 1.546 2.023 -0.188 1.481 -0.434 0.216 -0.130 0.010

Sum of the work: 8.586 eV. Energy above the relaxed shape: 8.275 eV

**CC(=O)NCC(=N)OC[SiH3]**

22
positions, relaxed positions, forces, work
C 2.334 -3.209 1.363 2.344 -3.210 1.341 0.930 0.325 -2.266 0.029
C 1.757 -2.232 0.298 1.760 -2.251 0.334 -1.165 -2.096 4.157 0.093
O 2.387 -1.840 -0.610 2.387 -1.862 -0.632 1.527 1.136 -2.697 0.017
N 0.473 -1.862 0.584 0.477 -1.850 0.577 1.095 1.373 -2.622 0.020
C -0.208 -0.992 -0.344 -0.224 -0.980 -0.326 -0.078 0.521 1.507 0.017
C -0.285 0.455 0.151 -0.265 0.458 0.137 0.655 -0.267 -0.743 0.011
N 0.356 1.032 1.076 0.344 0.992 1.108 0.492 -1.269 0.978 0.038
O -1.087 1.142 -0.674 -1.083 1.158 -0.671 0.084 0.394 0.004 0.003
C -1.135 2.550 -0.396 -1.180 2.566 -0.389 -3.071 -0.078 -0.347 0.067
Si -2.359 3.328 -1.668 -2.351 3.315 -1.652 0.267 -0.775 0.591 0.011
H 2.528 -4.165 0.872 2.555 -4.150 0.836 0.060 0.142 -0.132 0.004
H 3.303 -2.812 1.662 3.286 -2.804 1.697 -0.193 -0.040 0.270 0.006
H 1.687 -3.425 2.156 1.685 -3.398 2.187 -0.874 0.067 1.360 0.023
H -0.001 -2.215 1.340 -0.003 -2.223 1.375 -0.959 -0.939 1.768 0.036
H -1.219 -1.318 -0.433 -1.247 -1.325 -0.472 -0.740 -0.326 -0.446 0.020
H 0.309 -1.029 -1.286 0.286 -1.016 -1.287 0.076 0.079 -0.355 0.000
H 0.896 0.291 1.585 0.913 0.290 1.570 -0.440 0.928 -0.587 0.000
H -1.533 2.721 0.615 -1.533 2.709 0.634 0.257 -0.120 -0.192 -0.001
H -0.215 3.029 -0.469 -0.186 3.014 -0.438 1.884 0.474 -0.057 0.023
H -3.711 2.714 -1.510 -3.691 2.713 -1.524 0.310 0.128 -0.099 0.004
H -2.439 4.754 -1.358 -2.437 4.764 -1.388 -0.016 0.276 -0.043 0.002
H -1.828 3.094 -3.023 -1.838 3.090 -3.016 -0.101 0.071 -0.052 0.000

Sum of the work: 0.424 eV. Energy above the relaxed shape: 0.417 eV